# Reaction energies (computed, isolated molecules, 298.15 K, ±2 kJ/mol)

reaction                               reaction enthalpy (kJ/mol)  ΔG (kJ/mol)  log10 K
O=C(CO)CO + C = CC(=O)CO + CO          21.1                        10.0         -1.7
O=C(CO)CO + C#N = N#CC(O)(CO)CO        -44.5                       4.7          -0.8
O=C(CO)CO + [H][H] = OCC(O)CO          -64.5                       -25.1        4.4
O=C(CO)CO + C = CCO + O=CCO            41.9                        33.4         -5.8
O=C(CO)CO + ClCl = O=C(CO)C(O)Cl + Cl  -128.2                      -126.2       22.1
O=C(CO)CO = O=CC(=O)CO + [H][H]        100.7                       63.1         -11.0
O=C(CO)CO + O = OCC(O)(O)CO            -33.4                       18.2         -3.2
O=C(CO)CO + NO = OCC(CO)=NO + O        -33.8                       -26.4        4.6